Tautomeric equilibria (calculated, isolated molecules, 298.15 K, ±0.7 kcal/mol):

| tautomer A | tautomer B | ΔH (A to B) (kcal/mol) | ΔG (A to B) (kcal/mol) |
| --- | --- | --- | --- |
| Cc1cc(S(=O)(=O)Nc2ccnnc2)ncn1 | Cc1cc(S(=O)(=O)N=c2cc[nH]nc2)ncn1 | 2.8 | 2.9 |
| Cc1cc(S(=O)(=O)Nc2ccnnc2)ncn1 | C=C1C=C(S(=O)(=O)Nc2ccnnc2)N=CN1 | 15.0 | 15.9 |
| Cc1cc(S(=O)(=O)Nc2ccnnc2)ncn1 | C=C1C=C(S(=O)(=O)Nc2ccnnc2)NC=N1 | 19.6 | 20.2 |
| Cc1cc(S(=O)(=O)Nc2ccnnc2)ncn1 | C=C1C=C(S(=O)(=O)N=c2cc[nH]nc2)N=CN1 | 18.7 | 19.4 |